# Electron affinities of radicals (computed, isolated molecules, 298.15 K, ±2 kJ/mol)

radical	anion	electron affinity (kJ/mol)
[C]#Cc1[nH]c(C#N)c2c1SC(Cc1ncn[nH]1)C2N(C)C	[C-]#Cc1[nH]c(C#N)c2c1SC(Cc1ncn[nH]1)C2N(C)C	347
C#CC1=C2SC(Cc3ncn[nH]3)C(N(C)C)C2=C(C#N)[N]1	C#Cc1[n-]c(C#N)c2c1SC(Cc1ncn[nH]1)C2N(C)C	348
C#Cc1[nH]c(C#N)c2c1SC(CC1=NC=N[N]1)C2N(C)C	C#Cc1[nH]c(C#N)c2c1SC(Cc1ncn[n-]1)C2N(C)C	351
[C]#Cc1[nH]c(F)nc1Cl	[C-]#Cc1[nH]c(F)nc1Cl	326
C#CC1=C(Cl)N=C(F)[N]1	C#Cc1[n-]c(F)nc1Cl	314
[C]#Cc1[nH]c(OC)c(C(N)=O)c1N	[C-]#Cc1[nH]c(OC)c(C(N)=O)c1N	222
C#CC1=C(N)C(C(N)=O)=C(OC)[N]1	C#Cc1[n-]c(OC)c(C(N)=O)c1N	209
C#Cc1[nH]c(OC)c(C([NH])=O)c1N	C#Cc1[nH]c(OC)c(C([NH-])=O)c1N	306
C#Cc1[nH]c(OC)c(C(N)=O)c1[NH]	C#Cc1[nH]c(OC)c(C(N)=O)c1[NH-]	182